# Bonds broken and formed (calculated, gas phase, 298.15 K, bond dissociation enthalpies in kJ/mol, machine-learned potential, ±2 kJ/mol)

OCN1CCN=N1 + CCl → CC(O)N1CCN=N1 + Cl: ΔH -51.3 kJ/mol
  broken: C-H in OCN1CCN=N1 396.2, C-Cl in CCl 349.7
  formed: C-C in CC(O)N1CCN=N1 366.1, H-Cl in Cl 431.1

C#CC=C=CCF + N → C#CC=C=CN + CF: ΔH 37.0 kJ/mol
  broken: C-C in C#CC=C=CCF 315.4, N-H in N 448.6
  formed: C-N in C#CC=C=CN 304.3, C-H in CF 422.7